**Reaction enthalpies from bond strengths, computed (isolated molecules, 298.15 K, bond dissociation enthalpies in kcal/mol, ±0.5 kcal/mol)**

C#CCCCC=C + water (O) -> C#CCCCC=CO + hydrogen ([H][H]): ΔH 16.6 kcal/mol
  broken: C-H in C#CCCCC=C 111.4, O-H in water (O) 118.6
  formed: C-O in C#CCCCC=CO 109.3, H-H in hydrogen ([H][H]) 104.1

C#CCCCCC(=O)O + hydrogen chloride (Cl) -> C#CCCCCl + acetic acid (CC(=O)O): ΔH 5.4 kcal/mol
  broken: C-C in C#CCCCCC(=O)O 86.5, Cl-H in hydrogen chloride (Cl) 103.0
  formed: C-Cl in C#CCCCCl 85.5, C-H in acetic acid (CC(=O)O) 98.6